# Isomers, computed (gas phase, 298.15 K)

## C2H2F3NO4 (±0.02 eV)

isomer: enthalpy above the lowest of these (eV)
- O=[N+]([O-])OCOC(F)(F)F: 1.561
- O=C(O)N(O)OC(F)(F)F: 0.000

## C9H14O2S2 (±0.01 eV)

- C=CC/C=C\S[C@@H](C=C)S(C)(=O)=O: 0.016
- C=CC/C=C/S[C@@H](C=C)S(C)(=O)=O: 0.000

## C5H9NO6 (±0.02 eV)

- COC(=O)COCOC[N+](=O)[O-]: 1.082
- COCCOC(=O)OC[N+](=O)[O-]: 0.802
- O=C(O)CCOCOC[N+](=O)[O-]: 0.409
- O=C(OCCCO)OC[N+](=O)[O-]: 0.319
- CO[C@@](O)(C[N+](=O)[O-])OC(C)=O: 0.000

## C11H18N4O5SSi (±0.014 eV)

- C[Si](C)(C)[C@@]1(OC(=O)c2cnnnc2)C[C@@H](S(N)(=O)=O)CO1: 0.040
- C[Si](C)(C)[C@@]1(OC(=O)c2cnnnc2)C[C@H](S(N)(=O)=O)CO1: 0.000

## C9H16N2OS (±0.01 eV)

- NC(=O)[C@@H]1CSCN[C@H]2CCC[C@H]21: 0.167
- NC(=O)[C@@H]1CSCN[C@@H]2CCC[C@@H]21: 0.109
- NC(=O)[C@@H]1CSCN[C@H]2CCC[C@@H]21: 0.043
- NC(=O)[C@@H]1CSCN[C@@H]2CCC[C@H]21: 0.000

## C8H9BO2 (±0.009 eV)

- OB(O)[C@@H]1C=CC2=CC=C[C@H]21: 0.165
- OB(O)[C@@H]1C=CC2=CC=C[C@@H]21: 0.000

## C7H16O4 (±0.02 eV)

- COCCOCOCCOC: 1.016
- COCC(COC)(OC)OC: 0.960
- COC(CCCO)(OC)OC: 0.000

## C11H11NO3S (±0.03 eV)

- O=C1[C@H](S)CC[C@@H]1c1ccc([N+](=O)[O-])cc1: 2.641
- C#CCC(=O)Nc1cccc(S(C)(=O)=O)c1: 1.653
- COc1cccc2ccnc(S(C)(=O)=O)c12: 1.004
- COc1cccc2ccc(S(C)(=O)=O)nc12: 0.796
- COc1ccc2ccc(S(C)(=O)=O)nc2c1: 0.653
- CC(=O)c1c[nH]c2cc(S(C)(=O)=O)ccc12: 0.000